# Bond strengths of ON(c1cnncc1Cc1c[nH]cn1)C(F)F, computed (isolated molecules, 298.15 K, from a machine-learned potential, ±3 kJ/mol)

| bond | radicals formed | bond dissociation enthalpy (kJ/mol) |
| --- | --- | --- |
| N-O | [OH] + FC(F)[N]c1cnncc1Cc1c[nH]cn1 | 238.7 |
| C-N | O[N]c1cnncc1Cc1c[nH]cn1 + F[CH]F | 303.5 |
| O-H | [O]N(c1cnncc1Cc1c[nH]cn1)C(F)F + [H] | 343.8 |
| C-H | ON(c1cnncc1[CH]c1c[nH]cn1)C(F)F + [H] | 359.2 |
| C-N | O[N]C(F)F + [c]1cnncc1Cc1c[nH]cn1 | 363.1 |
| C-C | ON(c1[c]cnnc1)C(F)F + [CH2]c1c[nH]cn1 | 402.4 |
| N-H | ON(c1cnncc1CC1=C[N]C=N1)C(F)F + [H] | 404.4 |
| C-H | ON([C](F)F)c1cnncc1Cc1c[nH]cn1 + [H] | 425.3 |
| C-C | [CH2]c1cnncc1N(O)C(F)F + [c]1c[nH]cn1 | 429.7 |
| C-H | ON(c1[c]nncc1Cc1c[nH]cn1)C(F)F + [H] | 452.7 |
| C-H | ON(c1cnn[c]c1Cc1c[nH]cn1)C(F)F + [H] | 453.1 |
| C-F | ON([CH]F)c1cnncc1Cc1c[nH]cn1 + [F] | 492.1 |
| C-H | ON(c1cnncc1Cc1c[nH][c]n1)C(F)F + [H] | 495.7 |
| C-H | ON(c1cnncc1Cc1[c][nH]cn1)C(F)F + [H] | 509.2 |